# Conformers, calculated (isolated molecules, atoms numbered as in the SMILES, hydrogens last, ±0.1 kcal/mol)

## CC(=O)N[C@@H]1C[C@@H]1c1ccc(F)cc1

conformer	shape	ΔE (kcal/mol)
1	C1-C2-N4-C5 -179°; C2-N4-C5-C6 158°; C6-C7-C8-C9 -143°	0.00
2	C1-C2-N4-C5 -178°; C2-N4-C5-C6 -83°; C6-C7-C8-C9 -151°	1.05
3	C1-C2-N4-C5 178°; C2-N4-C5-C6 -77°; C6-C7-C8-C9 27°	1.09
4	C1-C2-N4-C5 2°; C2-N4-C5-C6 -79°; C6-C7-C8-C9 28°	2.51

## CC(=O)N[C@@H]1C[C@H]1c1ccc(F)cc1

conformer	shape	ΔE (kcal/mol)
1	C1-C2-N4-C5 177°; C2-N4-C5-C6 145°; C6-C7-C8-C9 137°	0.00
2	C1-C2-N4-C5 174°; C2-N4-C5-C6 144°; C6-C7-C8-C9 137°	0.01
3	C1-C2-N4-C5 -173°; C2-N4-C5-C6 -74°; C6-C7-C8-C9 31°	1.60
4	C1-C2-N4-C5 -175°; C2-N4-C5-C6 -76°; C6-C7-C8-C9 121°	2.33
5	C1-C2-N4-C5 -8°; C2-N4-C5-C6 150°; C6-C7-C8-C9 -57°	2.68

## CC(=O)N[C@@H]1C[C@H]1c1ccc([N+](=O)[O-])cc1

conformer	shape	ΔE (kcal/mol)
1	C1-C2-N4-C5 176°; C2-N4-C5-C6 141°; C6-C7-C8-C9 -39°; C10-C11-N12-O13 -180°	0.00
2	C1-C2-N4-C5 -173°; C2-N4-C5-C6 -74°; C6-C7-C8-C9 -148°; C10-C11-N12-O13 0°	1.49
3	C1-C2-N4-C5 -175°; C2-N4-C5-C6 -77°; C6-C7-C8-C9 128°; C10-C11-N12-O13 -2°	2.79

## CC(=O)O[C@@H]1C[C@H]1C#N

conformer	shape	ΔE (kcal/mol)
1	C1-C2-O4-C5 180°; C2-O4-C5-C6 159°	0.00
2	C1-C2-O4-C5 180°; C2-O4-C5-C6 -92°	0.07
3	C1-C2-O4-C5 -178°; C2-O4-C5-C6 38°	2.21
4	C1-C2-O4-C5 4°; C2-O4-C5-C6 156°	5.34
5	C1-C2-O4-C5 -5°; C2-O4-C5-C6 -87°	6.10

## CC(=O)O[C@@H]1C[C@@H]1C(C)=O

conformer	shape	ΔE (kcal/mol)
1	C1-C2-O4-C5 -176°; C2-O4-C5-C6 139°; C6-C7-C8-C9 166°	0.00
2	C1-C2-O4-C5 176°; C2-O4-C5-C6 -84°; C6-C7-C8-C9 174°	2.47
3	C1-C2-O4-C5 -178°; C2-O4-C5-C6 -93°; C6-C7-C8-C9 -13°	3.86

## CC(=O)O[C@@H]1C[C@H]1C(C)=O

conformer	shape	ΔE (kcal/mol)
1	C1-C2-O4-C5 179°; C2-O4-C5-C6 149°; C6-C7-C8-C9 -164°	0.00
2	C1-C2-O4-C5 179°; C2-O4-C5-C6 -95°; C6-C7-C8-C9 -150°	1.34
3	C1-C2-O4-C5 -180°; C2-O4-C5-C6 -142°; C6-C7-C8-C9 -155°	1.95
4	C1-C2-O4-C5 -177°; C2-O4-C5-C6 36°; C6-C7-C8-C9 -148°	3.38